Distorted molecules: calculated positions (Å) and forces (eV/Å, ±0.009); atoms in the order of the SMILES, hydrogens last

C#CCC[C@](N)(C#N)C1CCC1

Energy above the relaxed shape: 6.874 eV

Positions:
C1 1.972 -2.153 -3.185
C2 0.769 -1.500 -2.907
C3 -0.258 -0.808 -2.462
C4 -0.153 0.284 -1.352
C5 0.255 -0.307 -0.044
N6 1.615 -0.834 -0.056
C7 -0.641 -1.309 0.318
N8 -1.619 -2.049 0.472
C9 0.086 0.853 0.895
C10 -1.357 1.653 1.213
C11 -0.877 1.640 2.857
C12 0.239 0.626 2.475
H13 2.725 -2.784 -3.490
H14 -0.734 -0.337 -3.496
H15 -0.922 -1.502 -2.305
H16 0.697 1.013 -1.875
H17 -1.109 0.935 -1.396
H18 1.776 -1.120 0.961
H19 1.756 -1.432 -0.741
H20 0.875 1.815 0.553
H21 -1.923 0.676 1.061
H22 -1.631 2.307 0.676
H23 -1.602 1.377 3.612
H24 -0.391 2.645 2.946
H25 -0.196 -0.501 2.608
H26 1.267 0.846 2.766

Forces:
C1 -10.328 6.044 2.681
C2 15.212 -8.012 -3.835
C3 -3.202 7.348 -2.209
C4 1.029 1.833 -4.809
C5 1.439 2.633 -0.491
N6 -0.835 4.432 6.400
C7 -8.185 -5.986 1.142
N8 5.543 3.800 -0.600
C9 1.801 5.737 2.510
C10 5.161 -14.081 8.329
C11 1.128 1.446 -3.859
C12 -1.695 -2.196 -1.824
H13 1.121 -0.996 -0.570
H14 0.925 -0.463 2.399
H15 -4.426 -3.540 1.735
H16 -1.795 -1.649 2.110
H17 1.419 -1.431 0.622
H18 0.289 -0.116 -2.474
H19 0.961 -3.939 -3.407
H20 -1.827 -3.054 0.785
H21 -0.633 1.647 0.437
H22 -3.566 9.303 -6.736
H23 -0.074 0.160 -0.008
H24 -0.659 -0.824 0.663
H25 1.522 2.484 0.333
H26 -0.328 -0.582 0.671

O=C(CBr)/N=C\Oc1ccccc1

Energy above the relaxed shape: 2.935 eV

Positions:
O1 2.780 -2.471 1.199
C2 2.088 -2.500 0.212
C3 2.692 -2.584 -1.172
Br4 1.999 -1.202 -2.346
N5 0.694 -2.626 0.240
C6 -0.046 -1.624 0.426
O7 0.432 -0.382 0.643
C8 -0.460 0.667 0.467
C9 -1.296 0.958 -0.423
C10 -2.140 1.812 -0.793
C11 -2.153 2.825 0.157
C12 -1.303 2.757 1.258
C13 -0.451 1.673 1.421
H14 2.440 -3.532 -1.639
H15 3.764 -2.447 -1.106
H16 -1.126 -1.718 0.440
H17 -1.235 -0.051 -1.399
H18 -2.785 1.868 -1.657
H19 -2.817 3.669 0.038
H20 -1.306 3.548 1.995
H21 0.215 1.594 2.267

Forces:
O1 -0.036 0.011 -0.015
C2 0.071 -0.006 -0.008
C3 -0.003 -0.004 -0.029
Br4 0.007 -0.015 0.012
N5 -0.041 0.066 0.068
C6 -0.147 -0.191 -0.160
O7 -0.454 0.273 -0.644
C8 4.127 0.849 6.711
C9 0.612 -11.453 -10.511
C10 -4.296 6.438 0.248
C11 -0.833 1.419 0.157
C12 0.008 0.118 0.126
C13 0.741 0.204 1.236
H14 0.004 0.014 0.012
H15 -0.005 -0.003 0.005
H16 0.022 -0.005 -0.007
H17 -0.084 2.454 2.560
H18 0.303 -0.447 -0.006
H19 0.003 0.152 0.128
H20 -0.011 -0.031 -0.037
H21 0.015 0.159 0.151

CC(=O)C=C=Cc1ccco1

Energy above the relaxed shape: 0.378 eV

Positions:
C1 2.515 -0.412 1.481
C2 3.054 -0.039 0.127
O3 4.194 0.344 -0.037
C4 2.136 -0.138 -1.042
C5 0.902 -0.567 -0.941
C6 -0.327 -1.007 -0.802
C7 -1.467 -0.175 -0.491
C8 -2.786 -0.473 -0.326
C9 -3.441 0.761 -0.027
C10 -2.473 1.708 -0.033
O11 -1.261 1.158 -0.313
H12 2.140 -1.435 1.470
H13 1.677 0.236 1.736
H14 3.303 -0.311 2.219
H15 2.501 0.140 -1.878
H16 -0.525 -2.065 -0.921
H17 -3.227 -1.451 -0.410
H18 -4.487 0.920 0.166
H19 -2.476 2.769 0.135

Forces:
C1 0.005 0.007 0.005
C2 -0.053 -0.033 0.120
O3 -0.023 -0.004 -0.035
C4 -2.413 -1.858 5.623
C5 -0.078 -0.039 0.082
C6 0.055 -0.006 0.001
C7 -0.056 0.001 0.003
C8 0.012 -0.008 -0.004
C9 -0.008 -0.007 0.000
C10 0.012 0.017 0.002
O11 0.003 0.019 0.005
H12 -0.002 -0.002 -0.002
H13 0.005 -0.008 -0.001
H14 0.005 0.004 0.012
H15 2.529 1.927 -5.806
H16 -0.002 -0.004 0.001
H17 0.001 0.007 0.000
H18 0.006 -0.001 -0.001
H19 0.000 -0.013 -0.003

C(=C(\Oc1ccccc1)C1CC1)/[C@H]1CO1

Energy above the relaxed shape: 0.546 eV

Positions:
C1 1.281 -1.007 1.367
C2 0.714 -0.205 0.461
O3 0.868 -0.548 -0.871
C4 -0.255 -0.488 -1.661
C5 -0.079 -0.108 -2.986
C6 -1.174 -0.078 -3.839
C7 -2.440 -0.417 -3.374
C8 -2.603 -0.801 -2.047
C9 -1.512 -0.845 -1.186
C10 0.019 1.080 0.735
C11 0.462 2.292 -0.037
C12 0.765 2.191 1.428
C13 1.291 -0.734 2.810
C14 1.509 -1.815 3.773
O15 2.560 -0.900 3.473
H16 1.783 -1.904 1.026
H17 0.912 0.155 -3.328
H18 -1.037 0.218 -4.869
H19 -3.291 -0.386 -4.038
H20 -3.580 -1.079 -1.679
H21 -1.628 -1.167 -0.160
H22 -1.041 1.017 0.942
H23 1.282 2.151 -0.725
H24 -0.298 2.985 -0.361
H25 0.208 2.817 2.109
H26 1.787 1.993 1.717
H27 0.626 0.308 3.212
H28 1.661 -2.822 3.402
H29 1.097 -1.733 4.771

Forces:
C1 -0.092 0.207 0.040
C2 -0.008 0.016 -0.008
O3 0.001 -0.007 0.024
C4 -0.031 0.004 -0.016
C5 0.027 -0.005 -0.006
C6 0.005 0.005 0.008
C7 -0.027 -0.012 0.019
C8 0.010 0.001 -0.026
C9 0.024 -0.005 0.017
C10 0.002 0.007 -0.004
C11 -0.006 0.027 -0.025
C12 0.026 -0.003 -0.037
C13 -1.672 2.898 1.371
C14 -0.131 0.060 0.040
O15 -0.155 0.097 -0.155
H16 0.008 -0.002 0.034
H17 -0.013 0.001 0.005
H18 0.004 0.002 -0.009
H19 0.009 -0.001 0.004
H20 -0.010 0.002 -0.001
H21 -0.003 0.012 -0.007
H22 0.010 -0.003 0.007
H23 -0.002 0.005 -0.001
H24 0.002 -0.004 -0.004
H25 -0.009 0.001 0.009
H26 -0.022 0.001 -0.009
H27 2.050 -3.304 -1.286
H28 0.002 -0.002 0.002
H29 -0.002 0.000 0.010